**Bonds broken and formed, computed (gas phase, 298.15 K, bond dissociation enthalpies in kcal/mol, machine-learned potential, ±0.5 kcal/mol)**

CN(C[N+](=O)[O-])N=O + chlorine, ClCl -> O=NN(CCl)C[N+](=O)[O-] + hydrogen chloride, Cl: ΔH -26.3 kcal/mol
  broken: C-H in CN(C[N+](=O)[O-])N=O 93.4, Cl-Cl in chlorine, ClCl 57.8
  formed: C-Cl in O=NN(CCl)C[N+](=O)[O-] 74.5, H-Cl in hydrogen chloride, Cl 103.0